Calculated deprotonation enthalpy by substituent (isolated molecules, 298.15 K, from a machine-learned potential, ±0.03 eV)

substituent	molecule	product	deprotonation enthalpy (eV)
allyl	C=CCNC(=O)Nc1ccc(F)cc1	C=CC[N-]C(=O)Nc1ccc(F)cc1	15.044
vinyl	C=CNC(=O)Nc1ccc(F)cc1	C=C[N-]C(=O)Nc1ccc(F)cc1	14.763
propargyl	C#CCNC(=O)Nc1ccc(F)cc1	C#CC[N-]C(=O)Nc1ccc(F)cc1	14.900
H	NC(=O)Nc1ccc(F)cc1	[NH-]C(=O)Nc1ccc(F)cc1	15.170
cyanomethyl	N#CCNC(=O)Nc1ccc(F)cc1	N#CC[N-]C(=O)Nc1ccc(F)cc1	14.507
trimethylsilyl	C[Si](C)(C)NC(=O)Nc1ccc(F)cc1	C[Si](C)(C)[N-]C(=O)Nc1ccc(F)cc1	14.966